Calculated enthalpies of homolysis of CC(=O)ON1C=CNC=C1 (isolated molecules, 298.15 K, some bonds left out, ±0.5 kcal/mol)

bond	radicals formed	enthalpy of homolysis (kcal/mol)
N-O	CC([O])=O + C1=CNC=C[N]1	21.6
C-O	C[C]=O (acetyl radical) + [O]N1C=CNC=C1	58.1
C-H	[CH2]C(=O)ON1C=CNC=C1 + [H] (hydrogen atom)	97.5
C-H	CC(=O)ON1[C]=CNC=C1 + [H] (hydrogen atom)	104.2
C-H	CC(=O)ON1C=[C]NC=C1 + [H] (hydrogen atom)	108.3